# Conformers of COC(=O)[C@H]1CCCC[C@@H]1C(=O)CS(N)(=O)=O (computed, gas phase, atoms numbered as in the SMILES, hydrogens last, ±0.1 kcal/mol)

conformer,shape,relative energy (kcal/mol)
1,C1-O2-C3-O4 -1°; O2-C3-C5-C6 75°; C9-C10-C11-O12 -102°; C10-C11-C13-S14 68°; C11-C13-S14-N15 52°; C3 on C5 equatorial; C11 on C10 equatorial; hydrogen bond N15-H···O4 2.01 Å,0.00
2,C1-O2-C3-O4 0°; O2-C3-C5-C6 58°; C9-C10-C11-O12 -75°; C10-C11-C13-S14 -117°; C11-C13-S14-N15 -64°; C3 on C5 equatorial; C11 on C10 equatorial; hydrogen bond N15-H···O12 2.23 Å,1.22
3,C1-O2-C3-O4 4°; O2-C3-C5-C6 -25°; C9-C10-C11-O12 -72°; C10-C11-C13-S14 80°; C11-C13-S14-N15 60°; C3 on C5 equatorial; C11 on C10 equatorial; hydrogen bond N15-H···O4 1.97 Å,1.41
4,C1-O2-C3-O4 -1°; O2-C3-C5-C6 63°; C9-C10-C11-O12 -84°; C10-C11-C13-S14 -153°; C11-C13-S14-N15 -63°; C3 on C5 equatorial; C11 on C10 equatorial,2.25
5,C1-O2-C3-O4 5°; O2-C3-C5-C6 -46°; C9-C10-C11-O12 154°; C10-C11-C13-S14 -81°; C11-C13-S14-N15 -53°; C3 on C5 equatorial; C11 on C10 equatorial; hydrogen bond N15-H···O4 1.98 Å,2.70